**Conformers, computed (gas phase, atoms numbered as in the SMILES, hydrogens last, ±0.4 kJ/mol)**

NC(=O)CC(=S)OCc1ccco1

| conformer | shape | relative energy (kJ/mol) |
| --- | --- | --- |
| 1 | H14-N1-C2-O3 1°; N1-C2-C4-C5 42°; C2-C4-C5-S6 98°; C4-C5-O7-C8 171°; C5-O7-C8-C9 -84° | 0.00 |
| 2 | H14-N1-C2-O3 -1°; N1-C2-C4-C5 43°; C2-C4-C5-S6 105°; C4-C5-O7-C8 173°; C5-O7-C8-C9 -171° | 1.24 |
| 3 | H14-N1-C2-O3 -176°; N1-C2-C4-C5 44°; C2-C4-C5-S6 107°; C4-C5-O7-C8 178°; C5-O7-C8-C9 -174° | 3.28 |
| 4 | H14-N1-C2-O3 7°; N1-C2-C4-C5 160°; C2-C4-C5-S6 -93°; C4-C5-O7-C8 -175°; C5-O7-C8-C9 178° | 9.10 |
| 5 | H14-N1-C2-O3 0°; N1-C2-C4-C5 167°; C2-C4-C5-S6 107°; C4-C5-O7-C8 175°; C5-O7-C8-C9 -179° | 9.41 |

COCNCBr

| conformer | shape | relative energy (kJ/mol) |
| --- | --- | --- |
| 1 | C1-O2-C3-N4 71°; O2-C3-N4-C5 73°; C3-N4-C5-Br6 68° | 0.00 |
| 2 | C1-O2-C3-N4 -70°; O2-C3-N4-C5 162°; C3-N4-C5-Br6 63° | 2.44 |
| 3 | C1-O2-C3-N4 -170°; O2-C3-N4-C5 69°; C3-N4-C5-Br6 65° | 6.13 |
| 4 | C1-O2-C3-N4 172°; O2-C3-N4-C5 167°; C3-N4-C5-Br6 63° | 9.32 |
| 5 | C1-O2-C3-N4 174°; O2-C3-N4-C5 -63°; C3-N4-C5-Br6 -86° | 15.37 |